Computed geometry (gas phase, Å, at the energy minimum):

**C[P@](CCCO)[C@H]1CCCC[C@H]2CSCC[C@@H]21, C14H27OPS**

44
C[P@](CCCO)[C@H]1CCCC[C@H]2CSCC[C@@H]21 C14H27OPS
C 1.3416 2.9912 -1.3331
P 1.3979 1.5465 -0.2049
C 2.3911 0.4023 -1.2637
C 2.8358 -0.9113 -0.6142
C 3.6355 -0.7453 0.6706
O 2.8350 -0.4145 1.7932
C -0.3703 0.9513 -0.3109
C -0.8131 0.5076 -1.7143
C -0.5970 -0.9654 -2.0744
C -1.7555 -1.8626 -1.6590
C -1.9177 -2.0469 -0.1563
C -2.0478 -0.7563 0.6608
C -2.6661 -1.0999 2.0140
S -3.2242 0.3558 2.9326
C -1.8440 1.4702 2.5394
C -0.5899 0.6846 2.1942
C -0.6835 -0.0378 0.8374
H 0.6500 3.7340 -0.9369
H 1.0406 2.7318 -2.3486
H 2.3328 3.4418 -1.3702
H 1.8739 0.2126 -2.2079
H 3.2856 0.9825 -1.5126
H 1.9795 -1.5504 -0.3913
H 3.4545 -1.4536 -1.3343
H 4.4265 -0.0010 0.5251
H 4.1163 -1.6893 0.9217
H 2.4904 0.4759 1.6489
H -0.9207 1.8746 -0.0866
H -1.8773 0.7287 -1.8360
H -0.3069 1.1340 -2.4509
H -0.4763 -1.0402 -3.1572
H 0.3292 -1.3408 -1.6377
H -1.6306 -2.8470 -2.1152
H -2.6805 -1.4459 -2.0688
H -1.0717 -2.6196 0.2380
H -2.8074 -2.6588 0.0122
H -2.7489 -0.0832 0.1551
H -3.5623 -1.7028 1.8729
H -1.9671 -1.6839 2.6154
H -2.1332 2.1297 1.7203
H -1.6823 2.0864 3.4215
H -0.3917 -0.0356 2.9889
H 0.2619 1.3656 2.1774
H 0.0878 -0.8151 0.8457

Rotational constants (GHz): 0.500, 0.269, 0.243

**C[P@](CCCO)[C@H]1CCCC[C@@H]2CSCC[C@H]21, C14H27OPS**

44
C[P@](CCCO)[C@H]1CCCC[C@@H]2CSCC[C@H]21 C14H27OPS
C 2.2869 -0.9320 -1.9777
P 1.5107 -0.9086 -0.3160
C 0.4993 -2.4535 -0.4284
C 1.3096 -3.7401 -0.2382
C 2.0123 -3.8557 1.1079
O 3.2097 -3.1031 1.1928
C 0.2793 0.4657 -0.5549
C -0.8331 0.1955 -1.5800
C -1.0877 1.4008 -2.4873
C -1.7238 2.6162 -1.8209
C -1.0773 3.0723 -0.5130
C -1.3148 2.0854 0.6386
C -1.5300 2.8327 1.9529
S -2.1354 1.7698 3.2788
C -0.8332 0.5249 3.2026
C -0.6240 -0.0375 1.8044
C -0.2009 1.0363 0.7985
H 2.9512 -1.7928 -2.0463
H 2.8900 -0.0343 -2.1092
H 1.5518 -0.9898 -2.7825
H -0.2709 -2.4027 0.3443
H -0.0171 -2.4854 -1.3907
H 0.6253 -4.5864 -0.3392
H 2.0596 -3.8467 -1.0248
H 1.3199 -3.5778 1.9117
H 2.3074 -4.8900 1.2755
H 2.9781 -2.1698 1.1088
H 0.9251 1.2342 -0.9957
H -1.7525 -0.1131 -1.0752
H -0.5526 -0.6385 -2.2251
H -0.1269 1.6926 -2.9235
H -1.7222 1.0943 -3.3221
H -2.7758 2.4001 -1.6126
H -1.7163 3.4422 -2.5351
H -1.5166 4.0354 -0.2424
H -0.0076 3.2563 -0.6510
H -2.2496 1.5535 0.4313
H -2.2942 3.6005 1.8301
H -0.6073 3.3273 2.2682
H 0.0980 0.9597 3.5720
H -1.1324 -0.2587 3.8974
H -1.5391 -0.5316 1.4654
H 0.1598 -0.7961 1.8758
H 0.6671 1.5484 1.2342

Rotational constants (GHz): 0.511, 0.250, 0.186

**CO[C@H](Cl)CCC1CC1, C7H13ClO**

22
CO[C@H](Cl)CCC1CC1 C7H13ClO
C 2.3807 1.1756 2.2668
O 1.3320 0.2216 2.2338
C 0.4883 0.3569 1.1587
Cl -0.5112 1.8849 1.3127
C -0.4270 -0.8423 1.1063
C -1.3763 -0.8697 -0.0857
C -0.6710 -0.9120 -1.4164
C -1.4205 -0.5197 -2.6555
C -0.3283 0.3700 -2.1270
H 3.0322 0.8913 3.0863
H 1.9858 2.1767 2.4374
H 2.9419 1.1622 1.3294
H 1.0390 0.5114 0.2300
H -0.9817 -0.8779 2.0440
H 0.2252 -1.7188 1.0794
H -2.0173 -1.7482 0.0125
H -2.0319 0.0026 -0.0540
H 0.0399 -1.7214 -1.5327
H -2.4397 -0.1853 -2.5279
H -1.2312 -1.0686 -3.5649
H -0.6243 1.2926 -1.6491
H 0.5953 0.4180 -2.6838

Rotational constants (GHz): 2.283, 0.746, 0.707

**O=C1C[C@H](CCO)C(=O)N1, C6H9NO3**

19
O=C1C[C@H](CCO)C(=O)N1 C6H9NO3
O 1.9531 -2.7332 -1.6236
C 1.2122 -1.9238 -1.1338
C 1.3459 -0.4166 -1.1133
C 0.0409 0.1147 -0.5069
C 0.2529 1.2007 0.5489
C -1.0040 1.9134 1.0363
O -1.7335 1.2015 2.0066
C -0.6712 -1.1383 -0.0146
O -1.7053 -1.2096 0.6107
N 0.0465 -2.2309 -0.4431
H 2.2061 -0.1703 -0.4899
H 1.5506 -0.0535 -2.1169
H -0.6018 0.5176 -1.2945
H 0.9096 1.9484 0.0969
H 0.7831 0.7863 1.4095
H -1.6332 2.1702 0.1747
H -0.7101 2.8479 1.5112
H -1.9851 0.3532 1.6204
H -0.2566 -3.1777 -0.2785

Rotational constants (GHz): 3.042, 0.831, 0.682

**O[C@H]([C@H]1C[C@H]2N[C@H]3SCC[C@H]3[C@@H]2CN1)N1CCNC1, C13H24N4OS**

43
O[C@H]([C@H]1C[C@H]2N[C@H]3SCC[C@H]3[C@@H]2CN1)N1CCNC1 C13H24N4OS
O 1.8544 1.8415 1.8343
C 1.7510 0.5318 1.2550
C 0.3529 0.2747 0.6988
C -0.0678 1.3353 -0.3227
C -1.4047 0.9122 -0.8912
N -1.9348 1.6815 -2.0072
C -3.0577 0.8830 -2.5152
S -3.3214 1.0536 -4.2994
C -2.2242 -0.3463 -4.6328
C -2.5796 -1.3635 -3.5560
C -2.6541 -0.6024 -2.2303
C -1.3113 -0.4640 -1.5170
C -0.9054 -1.4765 -0.4695
N 0.3791 -1.0390 0.0678
N 2.1061 -0.4534 2.2350
C 3.5554 -0.4956 2.5214
C 3.6570 -0.3169 4.0485
N 2.4173 0.3503 4.4453
C 1.4519 -0.2636 3.5504
H 1.7734 2.4936 1.1352
H 2.4576 0.4385 0.4259
H -0.3639 0.3188 1.5354
H 0.6682 1.3927 -1.1291
H -0.1452 2.3121 0.1605
H -2.1252 0.8565 -0.0553
H -2.2349 2.6120 -1.7488
H -4.0019 1.1390 -2.0286
H -2.4101 -0.7074 -5.6414
H -1.1863 -0.0226 -4.5565
H -1.8412 -2.1667 -3.5020
H -3.5465 -1.8052 -3.7955
H -3.3879 -1.0555 -1.5615
H -0.5131 -0.4179 -2.2645
H -1.6926 -1.5416 0.2987
H -0.7769 -2.4699 -0.9006
H 0.7556 -1.7002 0.7348
H 3.9890 -1.4374 2.1876
H 4.0602 0.3229 2.0065
H 4.5278 0.2593 4.3504
H 3.6988 -1.2879 4.5429
H 2.4883 1.3254 4.1752
H 1.1878 -1.2430 3.9521
H 0.5550 0.3420 3.4637

Rotational constants (GHz): 1.194, 0.135, 0.129

**O[C@H]([C@@H]1C[C@H]2N[C@@H]3SCC[C@H]3[C@H]2CN1)N1CCNC1, C13H24N4OS**

43
O[C@H]([C@@H]1C[C@H]2N[C@@H]3SCC[C@H]3[C@H]2CN1)N1CCNC1 C13H24N4OS
O 0.5322 3.1039 -0.4109
C -0.1260 2.0987 -1.1814
C -0.3031 0.8476 -0.3287
C -1.1032 -0.2396 -1.0270
C -1.3109 -1.4522 -0.1304
N -0.1156 -2.3421 -0.0878
C 0.1663 -2.6200 1.3015
S 0.6640 -4.2920 1.8372
C -0.1973 -4.0631 3.4576
C -0.8965 -2.6851 3.4541
C -1.1695 -2.4156 1.9906
C -1.6514 -1.1183 1.3479
C -0.9429 0.1321 1.8785
N -0.9179 1.2517 0.9390
N 0.5681 1.8265 -2.4050
C 1.9901 1.4676 -2.2304
C 2.7796 2.5975 -2.9394
N 1.8335 3.6996 -3.1113
C 0.5854 2.9842 -3.3184
H 0.2354 2.9580 0.4985
H -1.1228 2.4637 -1.4624
H 0.6938 0.4733 -0.0721
H -0.6193 -0.5415 -1.9570
H -2.0786 0.1738 -1.3025
H -2.1410 -2.0381 -0.5327
H 0.6728 -1.9193 -0.5558
H 0.9159 -1.9369 1.7113
H 0.5223 -4.1541 4.2665
H -0.9276 -4.8638 3.5532
H -1.7982 -2.7184 4.0645
H -0.2333 -1.9241 3.8686
H -1.8216 -3.2146 1.6210
H -2.7313 -0.9847 1.4485
H 0.0966 -0.0910 2.1248
H -1.4201 0.4621 2.8016
H -1.8730 1.5460 0.7511
H 2.1975 0.4944 -2.6751
H 2.2435 1.4338 -1.1725
H 3.6505 2.9183 -2.3739
H 3.1110 2.2657 -3.9236
H 1.7534 4.1772 -2.2203
H 0.5687 2.6174 -4.3460
H -0.2797 3.6214 -3.1514

Rotational constants (GHz): 0.846, 0.159, 0.148